## Calculated geometry and vibrations (gas phase, Å, at the energy minimum)

### C=C/C=C/C=C\C, C7H10

17
C7H10
H 3.626 1.025 1.625
C 2.747 1.507 2.033
H 2.893 2.217 2.833
H -3.356 -1.570 -0.873
H -1.362 -2.007 -2.399
C 1.526 1.228 1.558
H 0.710 -1.417 -1.466
C 0.048 0.001 0.010
C -2.708 -0.755 -1.199
H -2.653 -0.027 -0.394
H 0.661 1.724 1.984
H -0.804 0.504 0.451
H -3.199 -0.280 -2.049
C 1.276 0.285 0.488
H 2.139 -0.212 0.056
C -1.366 -1.279 -1.596
C -0.179 -0.944 -1.063

Harmonic vibrations (cm^-1): 77, 114, 117, 174, 227, 257, 418, 434, 465, 624, 652, 750, 882, 917, 930, 959, 964, 1000, 1034, 1048, 1058, 1150, 1203, 1259, 1293, 1318, 1331, 1410, 1434, 1465, 1491, 1499, 1626, 1678, 1693, 3037, 3092, 3134, 3141, 3147, 3148, 3157, 3164, 3171, 3245
Zero-point energy: 385.1 kJ/mol
Entropy at 298.15 K (vibrations below 60 cm^-1 counted as 60): 370.5 J/(mol K)
Rotational constants (GHz): 11.182, 0.947, 0.878

### C=C/C=C\C=C/C, C7H10

17
C7H10
H 1.332 0.820 -0.448
C 2.749 -1.385 0.447
H 1.077 -2.630 1.127
C 1.300 -1.670 0.676
H -2.366 -0.002 0.151
H 2.922 -0.411 -0.001
H -2.864 2.759 -1.073
C -2.104 0.948 -0.295
H 3.299 -1.426 1.388
H 3.186 -2.140 -0.207
H -0.730 -1.245 0.620
C -3.086 1.800 -0.624
H -4.124 1.557 -0.453
C 0.258 -0.872 0.384
H -0.492 2.210 -0.961
C -0.702 1.245 -0.514
C 0.344 0.444 -0.217

Harmonic vibrations (cm^-1): 51, 104, 126, 147, 250, 301, 362, 437, 536, 650, 695, 758, 826, 914, 922, 941, 970, 1002, 1019, 1023, 1058, 1120, 1198, 1260, 1291, 1328, 1380, 1419, 1440, 1490, 1491, 1498, 1613, 1673, 1691, 3038, 3092, 3137, 3146, 3152, 3155, 3175, 3185, 3192, 3244
Zero-point energy: 385.8 kJ/mol
Entropy at 298.15 K (vibrations below 60 cm^-1 counted as 60): 371.4 J/(mol K)
Rotational constants (GHz): 11.553, 1.012, 0.936

### C=C/C=C\C=C\C, C7H10

17
C7H10
C 0.595 0.933 -0.154
C 1.659 -0.991 0.925
H -2.571 2.760 -1.886
H -1.962 0.019 -0.666
H 1.938 -2.386 2.526
C -2.738 1.741 -1.564
C -0.437 1.578 -0.737
H -0.280 2.600 -1.063
C 0.587 -0.426 0.351
H -0.323 -1.007 0.264
C 1.699 -2.384 1.461
H 2.470 -2.972 0.962
H 2.568 -0.404 1.009
H -3.717 1.318 -1.732
H 0.743 -2.886 1.324
C -1.761 1.036 -0.977
H 1.530 1.470 -0.043

Harmonic vibrations (cm^-1): 86, 118, 136, 192, 210, 273, 367, 406, 473, 657, 665, 792, 845, 920, 920, 948, 963, 1002, 1024, 1064, 1075, 1123, 1204, 1266, 1301, 1320, 1349, 1405, 1417, 1477, 1488, 1501, 1620, 1677, 1700, 3031, 3091, 3119, 3141, 3145, 3148, 3161, 3166, 3180, 3243
Zero-point energy: 385.3 kJ/mol
Entropy at 298.15 K (vibrations below 60 cm^-1 counted as 60): 368.8 J/(mol K)
Rotational constants (GHz): 9.302, 0.989, 0.899

### C=C/C=C/C=C/C=C\B(O)O, C8H11BO2

22
C8H11BO2
O -1.358 -3.259 -0.588
H 1.676 0.782 0.246
H -0.687 -1.114 -0.240
C -0.747 5.166 0.737
H -1.389 1.247 0.063
H -2.079 3.585 0.375
H -1.517 5.922 0.791
O -0.185 -5.259 -0.793
H 2.386 -1.452 -0.058
C 1.188 -3.143 -0.395
H -2.078 -3.879 -0.724
C -0.352 1.534 0.197
C 0.343 -0.808 -0.111
C -1.045 3.879 0.509
B -0.155 -3.903 -0.597
C -0.053 2.830 0.428
H 2.097 -3.739 -0.418
C 0.638 0.491 0.115
H 0.683 -5.661 -0.792
H 0.277 5.485 0.875
C 1.371 -1.820 -0.186
H 0.986 3.117 0.563

Harmonic vibrations (cm^-1): 32, 55, 56, 109, 138, 152, 238, 247, 272, 274, 368, 394, 427, 483, 511, 556, 581, 647, 668, 674, 786, 791, 864, 906, 918, 955, 960, 994, 1013, 1026, 1043, 1045, 1098, 1162, 1190, 1229, 1268, 1312, 1314, 1324, 1326, 1330, 1423, 1448, 1471, 1603, 1646, 1659, 1678, 3111, 3133, 3138, 3142, 3148, 3151, 3159, 3199, 3245, 3850, 3897
Zero-point energy: 465.6 kJ/mol
Entropy at 298.15 K (vibrations below 60 cm^-1 counted as 60): 457.4 J/(mol K)
Rotational constants (GHz): 4.284, 0.292, 0.273

### C=C/C=C/C=C\C=C\B(O)O, C8H11BO2

22
C8H11BO2
H 2.935 -1.696 1.477
C -0.460 0.876 -1.089
H 2.729 -0.267 -0.453
H 1.494 1.083 -1.960
C 1.664 -0.161 -0.286
H -0.344 -2.758 3.919
C -1.088 1.665 -1.985
H 2.920 -3.178 3.535
H -3.077 1.489 -1.150
H -1.046 0.427 -0.296
C 1.126 -0.868 0.856
H -2.579 3.213 -3.639
H -4.187 2.932 -2.772
H 0.064 -0.789 1.056
C 0.957 0.610 -1.145
O 1.992 -3.140 3.763
O -0.082 -2.257 3.144
C 1.871 -1.624 1.688
B 1.255 -2.368 2.904
C -3.127 2.741 -2.834
H -0.512 2.121 -2.784
C -2.506 1.950 -1.948

Harmonic vibrations (cm^-1): 34, 50, 76, 109, 126, 154, 203, 215, 240, 296, 375, 429, 439, 495, 509, 520, 564, 644, 666, 670, 788, 853, 873, 886, 921, 958, 964, 992, 1011, 1026, 1032, 1035, 1040, 1154, 1192, 1228, 1267, 1289, 1316, 1321, 1355, 1372, 1422, 1433, 1467, 1601, 1652, 1660, 1677, 3113, 3142, 3147, 3148, 3158, 3165, 3166, 3180, 3245, 3862, 3898
Zero-point energy: 465.5 kJ/mol
Entropy at 298.15 K (vibrations below 60 cm^-1 counted as 60): 459.5 J/(mol K)
Rotational constants (GHz): 2.810, 0.313, 0.282

### C=C/C=C/C=C/C=C/C(=C)C, C11H14

25
C11H14
C 2.650 -2.144 1.123
H -0.265 1.183 -1.304
H 5.095 -3.323 1.185
H 2.505 -3.473 2.822
C 4.410 -3.643 1.959
C -0.915 0.841 -0.507
C 0.873 -0.649 0.302
H -4.601 2.359 -0.260
H -2.493 3.591 -2.998
C 1.403 -1.635 1.207
H -1.625 2.056 -3.093
C -0.376 -0.144 0.396
H -2.797 0.979 0.406
C -2.753 2.329 -1.288
C -4.012 2.748 -1.080
H -4.475 3.483 -1.724
H 4.761 -4.383 2.662
H 1.524 -0.302 -0.495
H -1.021 3.339 -2.055
C -1.929 2.861 -2.423
C 3.172 -3.135 2.037
H 3.311 -1.801 0.332
H -1.025 -0.492 1.195
C -2.165 1.337 -0.400
H 0.748 -1.982 2.001

Harmonic vibrations (cm^-1): 38, 52, 90, 104, 140, 192, 212, 224, 237, 273, 279, 374, 379, 434, 505, 515, 546, 608, 656, 707, 837, 859, 878, 900, 907, 916, 941, 961, 974, 1000, 1012, 1038, 1040, 1068, 1153, 1170, 1192, 1229, 1277, 1314, 1318, 1323, 1328, 1340, 1362, 1415, 1447, 1459, 1490, 1505, 1610, 1650, 1654, 1675, 1682, 3036, 3098, 3134, 3139, 3140, 3142, 3143, 3146, 3148, 3150, 3157, 3162, 3237, 3245
Zero-point energy: 559.6 kJ/mol
Entropy at 298.15 K (vibrations below 60 cm^-1 counted as 60): 459.2 J/(mol K)
Rotational constants (GHz): 6.292, 0.258, 0.248